Calculated bonds broken and formed (isolated molecules, 298.15 K, bond dissociation enthalpies in kJ/mol, machine-learned potential, ±2 kJ/mol)

NCOc1cccc(C(F)(F)F)c1 + O (water) → NO (hydroxylamine) + COc1cccc(C(F)(F)F)c1: ΔH 194.9 kJ/mol
  broken: N-C in NCOc1cccc(C(F)(F)F)c1 375.4, O-H in O (water) 496.4
  formed: N-O in NO (hydroxylamine) 265.9, C-H in COc1cccc(C(F)(F)F)c1 411.0

CC(=S)CC(=O)O + CCl (chloromethane) → CCC(=S)CC(=O)O + Cl (hydrogen chloride): ΔH -32.8 kJ/mol
  broken: C-H in CC(=S)CC(=O)O 352.3, C-Cl in CCl (chloromethane) 349.7
  formed: C-C in CCC(=S)CC(=O)O 303.7, H-Cl in Cl (hydrogen chloride) 431.1

C#Cc1cccc(C=CCS(C)(=O)=O)c1 + [H][H] (hydrogen) → C#Cc1ccccc1 (ethynylbenzene) + C=CCS(C)(=O)=O: ΔH -11.7 kJ/mol
  broken: C-C in C#Cc1cccc(C=CCS(C)(=O)=O)c1 491.6, H-H in [H][H] (hydrogen) 435.4
  formed: C-H in C#Cc1ccccc1 (ethynylbenzene) 472.2, C-H in C=CCS(C)(=O)=O 466.5

O=C(O)C#[N+][O-] + N (ammonia) → NC(=O)O + C#[N+][O-]: ΔH -47.4 kJ/mol
  broken: C-C in O=C(O)C#[N+][O-] 377.3, N-H in N (ammonia) 448.6
  formed: C-N in NC(=O)O 435.2, C-H in C#[N+][O-] 438.1

CC(=O)c1cc(S(C)(=O)=O)n[nH]1 + Cl (hydrogen chloride) → CS(=O)(=O)c1cc(C(=O)CCl)[nH]n1 + [H][H] (hydrogen): ΔH 89.6 kJ/mol
  broken: C-H in CC(=O)c1cc(S(C)(=O)=O)n[nH]1 402.7, Cl-H in Cl (hydrogen chloride) 431.1
  formed: C-Cl in CS(=O)(=O)c1cc(C(=O)CCl)[nH]n1 308.8, H-H in [H][H] (hydrogen) 435.4